# Computed reaction energies (gas phase, 298.15 K, ±0.8 kcal/mol)

reaction,heat of reaction (kcal/mol),ΔG (kcal/mol)
O=C1OCC1c1ccccc1 + O[N+](=O)[O-] = O=C1OCC1c1ccc([N+](=O)[O-])cc1 + O,-29.7,-28.2
O=C1OCC1c1ccccc1 + ClCl = O=C1OCC1c1cccc(Cl)c1 + Cl,-29.0,-28.3